Computed electron affinities of radicals (gas phase, 298.15 K, machine-learned potential, ±0.4 kcal/mol):

radical: anion | electron affinity (kcal/mol)
COC[N]CO: COC[N-]CO | 40.2
COCNC[O]: COCNC[O-] | 48.3